Calculated conformers (isolated molecules, atoms numbered as in the SMILES, hydrogens last, from a machine-learned potential, ±0.4 kJ/mol)

Nc1ccc(CC=C=C[C@@H]2CO2)cc1

conformer: shape | relative energy (kJ/mol)
- 1: H15-N1-C2-C3 156°; C4-C5-C6-C7 -75°; C5-C6-C7-C8 118°; C8-C9-C10-C11 -153° | 0.0
- 2: H15-N1-C2-C3 27°; C4-C5-C6-C7 65°; C5-C6-C7-C8 -117°; C8-C9-C10-C11 -150° | 0.3
- 3: H15-N1-C2-C3 157°; C4-C5-C6-C7 128°; C5-C6-C7-C8 121°; C8-C9-C10-C11 -153° | 0.7
- 4: H15-N1-C2-C3 156°; C4-C5-C6-C7 48°; C5-C6-C7-C8 -124°; C8-C9-C10-C11 -153° | 0.9
- 5: H15-N1-C2-C3 -28°; C4-C5-C6-C7 71°; C5-C6-C7-C8 -104°; C8-C9-C10-C11 14° | 2.2

C[Si](C)(C)C[Si](C)(C)[C@@]12CCCC[C@@]1(O)CCC2

- 1: C1-Si2-C5-Si6 48°; Si2-C5-Si6-C7 41°; C5-Si6-C9-C10 38°; C13-C14-O15-H44 -54°; Si6 on C9 axial; C18 on C9 equatorial; O15 on C14 axial; C16 on C14 equatorial | 0.0
- 2: C1-Si2-C5-Si6 -73°; Si2-C5-Si6-C7 -56°; C5-Si6-C9-C10 35°; C13-C14-O15-H44 -55°; Si6 on C9 axial; C18 on C9 equatorial; O15 on C14 axial; C16 on C14 equatorial | 0.5
- 3: C1-Si2-C5-Si6 49°; Si2-C5-Si6-C7 -56°; C5-Si6-C9-C10 36°; C13-C14-O15-H44 174°; Si6 on C9 axial; C18 on C9 equatorial; O15 on C14 axial; C16 on C14 equatorial | 1.4
- 4: C1-Si2-C5-Si6 -67°; Si2-C5-Si6-C7 134°; C5-Si6-C9-C10 -76°; C13-C14-O15-H44 -55°; Si6 on C9 axial; C18 on C9 equatorial; O15 on C14 axial; C16 on C14 equatorial | 6.6
- 5: C1-Si2-C5-Si6 73°; Si2-C5-Si6-C7 -34°; C5-Si6-C9-C10 69°; C13-C14-O15-H44 68°; Si6 on C9 axial; C18 on C9 equatorial; O15 on C14 axial; C16 on C14 equatorial | 7.9

C[Si](C)(C)C[Si](C)(C)[C@@]12CCCC[C@]1(O)CCC2

- 1: C1-Si2-C5-Si6 -165°; Si2-C5-Si6-C7 -43°; C5-Si6-C9-C10 -73°; C13-C14-O15-H44 -60°; Si6 on C9 axial; C18 on C9 equatorial; O15 on C14 equatorial; C16 on C14 axial | 0.0
- 2: C1-Si2-C5-Si6 -48°; Si2-C5-Si6-C7 -36°; C5-Si6-C9-C10 162°; C13-C14-O15-H44 -175°; Si6 on C9 axial; C18 on C9 equatorial; O15 on C14 equatorial; C16 on C14 axial | 1.4
- 3: C1-Si2-C5-Si6 82°; Si2-C5-Si6-C7 36°; C5-Si6-C9-C10 42°; C13-C14-O15-H44 -61°; Si6 on C9 axial; C18 on C9 equatorial; O15 on C14 equatorial; C16 on C14 axial | 3.1
- 4: C1-Si2-C5-Si6 158°; Si2-C5-Si6-C7 -170°; C5-Si6-C9-C10 38°; C13-C14-O15-H44 -169°; Si6 on C9 axial; C18 on C9 equatorial; O15 on C14 equatorial; C16 on C14 axial | 3.6
- 5: C1-Si2-C5-Si6 -164°; Si2-C5-Si6-C7 -42°; C5-Si6-C9-C10 -69°; C13-C14-O15-H44 45°; Si6 on C9 axial; C18 on C9 equatorial; O15 on C14 equatorial; C16 on C14 axial | 6.3